A relaxed molecule: computed positions (Å); atoms in the order of the SMILES, hydrogens last

S[C@@H]1C[C@H]1/C=C\Br

14
S[C@@H]1C[C@H]1/C=C\Br
S -1.404 1.731 -1.521
C -0.719 0.199 -0.940
C -1.581 -0.648 -0.045
C -0.369 0.032 0.518
C 0.833 -0.756 0.875
C 2.084 -0.327 0.732
Br 2.493 1.366 0.017
H -0.270 2.441 -1.460
H -0.090 -0.328 -1.643
H -1.536 -1.717 -0.194
H -2.550 -0.257 0.231
H -0.553 0.908 1.128
H 0.704 -1.747 1.295
H 2.957 -0.897 1.007

Double bond: C5=C6